Computed conformers (isolated molecules, atoms numbered as in the SMILES, hydrogens last, ±0.004 eV)

O=C(NC[C@H]1CCOC[C@H]2CC[C@@H]2O1)O[C@@H]1CC[C@H]2CCCC[C@H]21:

| conformer | shape | ΔE (eV) |
| --- | --- | --- |
| 1 | O1-C2-N3-C4 -167°; C2-N3-C4-C5 -167°; N3-C4-C5-C6 179°; O1-C2-O15-C16 0°; C2-O15-C16-C17 -77°; C18 on C19 equatorial; C16 on C24 axial | 0.000 |
| 2 | O1-C2-N3-C4 -6°; C2-N3-C4-C5 -100°; N3-C4-C5-C6 66°; O1-C2-O15-C16 0°; C2-O15-C16-C17 -80°; C18 on C19 equatorial; C16 on C24 axial | 0.041 |
| 3 | O1-C2-N3-C4 -21°; C2-N3-C4-C5 -74°; N3-C4-C5-C6 -180°; O1-C2-O15-C16 -2°; C2-O15-C16-C17 -87° | 0.050 |
| 4 | O1-C2-N3-C4 13°; C2-N3-C4-C5 102°; N3-C4-C5-C6 -64°; O1-C2-O15-C16 0°; C2-O15-C16-C17 -77° | 0.079 |
| 5 | O1-C2-N3-C4 -154°; C2-N3-C4-C5 80°; N3-C4-C5-C6 174°; O1-C2-O15-C16 8°; C2-O15-C16-C17 -91° | 0.146 |

O=C(NC[C@H]1CCOC[C@H]2CC[C@@H]2O1)O[C@@H]1CC[C@H]2CCCC[C@@H]21:

| conformer | shape | ΔE (eV) |
| --- | --- | --- |
| 1 | O1-C2-N3-C4 -17°; C2-N3-C4-C5 -80°; N3-C4-C5-C6 178°; O1-C2-O15-C16 6°; C2-O15-C16-C17 -156°; C18 on C19 equatorial; C16 on C24 equatorial | 0.000 |
| 2 | O1-C2-N3-C4 -10°; C2-N3-C4-C5 149°; N3-C4-C5-C6 -66°; O1-C2-O15-C16 0°; C2-O15-C16-C17 -78°; C18 on C19 equatorial; C16 on C24 equatorial | 0.149 |
| 3 | O1-C2-N3-C4 11°; C2-N3-C4-C5 102°; N3-C4-C5-C6 -60°; O1-C2-O15-C16 5°; C2-O15-C16-C17 -154°; C18 on C19 equatorial; C16 on C24 equatorial | 0.165 |
| 4 | O1-C2-N3-C4 0°; C2-N3-C4-C5 -100°; N3-C4-C5-C6 70°; O1-C2-O15-C16 10°; C2-O15-C16-C17 -156°; C18 on C19 equatorial; C16 on C24 equatorial | 0.198 |
| 5 | O1-C2-N3-C4 -9°; C2-N3-C4-C5 77°; N3-C4-C5-C6 63°; O1-C2-O15-C16 -3°; C2-O15-C16-C17 -80°; C18 on C19 equatorial; C16 on C24 equatorial | 0.241 |

O=C(NC[C@H]1CCOC[C@@H]2CC[C@H]2O1)O[C@H]1CC[C@@H]2CCCC[C@@H]21:

| conformer | shape | ΔE (eV) |
| --- | --- | --- |
| 1 | O1-C2-N3-C4 -15°; C2-N3-C4-C5 -90°; N3-C4-C5-C6 180°; O1-C2-O15-C16 -6°; C2-O15-C16-C17 166°; C18 on C19 axial; C16 on C24 equatorial | 0.000 |
| 2 | O1-C2-N3-C4 161°; C2-N3-C4-C5 -72°; N3-C4-C5-C6 177°; O1-C2-O15-C16 -5°; C2-O15-C16-C17 166°; C18 on C19 axial; C16 on C24 equatorial | 0.042 |
| 3 | O1-C2-N3-C4 168°; C2-N3-C4-C5 -71°; N3-C4-C5-C6 175°; O1-C2-O15-C16 0°; C2-O15-C16-C17 104°; C18 on C19 axial; C16 on C24 equatorial | 0.116 |
| 4 | O1-C2-N3-C4 11°; C2-N3-C4-C5 98°; N3-C4-C5-C6 -60°; O1-C2-O15-C16 -3°; C2-O15-C16-C17 148° | 0.168 |
| 5 | O1-C2-N3-C4 9°; C2-N3-C4-C5 -153°; N3-C4-C5-C6 -178°; O1-C2-O15-C16 1°; C2-O15-C16-C17 76°; C18 on C19 equatorial; C16 on C24 axial | 0.171 |

O=C(NC[C@H]1Cc2cnccc2CS1)c1ccoc1F:

| conformer | shape | ΔE (eV) |
| --- | --- | --- |
| 1 | O1-C2-N3-C4 -5°; C2-N3-C4-C5 -79°; N3-C4-C5-C6 177°; O1-C2-C15-C16 -1° | 0.000 |
| 2 | O1-C2-N3-C4 8°; C2-N3-C4-C5 103°; N3-C4-C5-C6 178°; O1-C2-C15-C16 1° | 0.009 |
| 3 | O1-C2-N3-C4 0°; C2-N3-C4-C5 73°; N3-C4-C5-C6 54°; O1-C2-C15-C16 -1° | 0.013 |
| 4 | O1-C2-N3-C4 -6°; C2-N3-C4-C5 -77°; N3-C4-C5-C6 179°; O1-C2-C15-C16 1° | 0.027 |
| 5 | O1-C2-N3-C4 4°; C2-N3-C4-C5 -161°; N3-C4-C5-C6 -177°; O1-C2-C15-C16 0° | 0.047 |

O=C(NCC[C@H]1C[C@H]2[C@H]3CCCC[C@H]3C[C@@H]12)c1ncncc1F:

| conformer | shape | ΔE (eV) |
| --- | --- | --- |
| 1 | O1-C2-N3-C4 -5°; C2-N3-C4-C5 -99°; N3-C4-C5-C6 61°; C4-C5-C6-C7 175°; O1-C2-C17-N18 178°; C8 on C9 equatorial; C15 on C14 axial | 0.000 |
| 2 | O1-C2-N3-C4 4°; C2-N3-C4-C5 79°; N3-C4-C5-C6 -179°; C4-C5-C6-C7 -175°; O1-C2-C17-N18 -179°; C8 on C9 equatorial; C15 on C14 axial | 0.036 |
| 3 | O1-C2-N3-C4 -5°; C2-N3-C4-C5 -81°; N3-C4-C5-C6 -58°; C4-C5-C6-C7 -170°; O1-C2-C17-N18 172°; C8 on C9 equatorial; C15 on C14 axial | 0.036 |
| 4 | O1-C2-N3-C4 -7°; C2-N3-C4-C5 -78°; N3-C4-C5-C6 -62°; C4-C5-C6-C7 76°; O1-C2-C17-N18 170°; C8 on C9 equatorial; C15 on C14 axial | 0.040 |
| 5 | O1-C2-N3-C4 5°; C2-N3-C4-C5 79°; N3-C4-C5-C6 64°; C4-C5-C6-C7 178°; O1-C2-C17-N18 -175° | 0.080 |

O=C(NCC[C@H]1C[C@H]2[C@H]3CCCC[C@@H]3C[C@H]12)c1ncncc1F:

| conformer | shape | ΔE (eV) |
| --- | --- | --- |
| 1 | O1-C2-N3-C4 -4°; C2-N3-C4-C5 -80°; N3-C4-C5-C6 -62°; C4-C5-C6-C7 -169°; O1-C2-C17-N18 177°; C8 on C9 equatorial; C15 on C14 equatorial | 0.000 |
| 2 | O1-C2-N3-C4 -3°; C2-N3-C4-C5 -83°; N3-C4-C5-C6 178°; C4-C5-C6-C7 -168°; O1-C2-C17-N18 175°; C8 on C9 equatorial; C15 on C14 equatorial | 0.006 |
| 3 | O1-C2-N3-C4 1°; C2-N3-C4-C5 80°; N3-C4-C5-C6 179°; C4-C5-C6-C7 -173°; O1-C2-C17-N18 -179°; C8 on C9 equatorial; C15 on C14 equatorial | 0.015 |
| 4 | O1-C2-N3-C4 0°; C2-N3-C4-C5 -146°; N3-C4-C5-C6 -67°; C4-C5-C6-C7 73°; O1-C2-C17-N18 -180°; C8 on C9 equatorial; C15 on C14 equatorial | 0.042 |
| 5 | O1-C2-N3-C4 1°; C2-N3-C4-C5 -158°; N3-C4-C5-C6 64°; C4-C5-C6-C7 65°; O1-C2-C17-N18 179°; C8 on C9 equatorial; C15 on C14 equatorial | 0.049 |